Calculated proton affinities (gas phase, 298.15 K, ±0.5 kcal/mol):

**CC(=O)C1(CSc2ccccc2)CS1**

{"ion_formed": "CC(=O)C1(C[SH+]c2ccccc2)CS1", "atom": "S", "proton_affinity_kcal_per_mol": 206.2}
{"ion_formed": "CC(=[OH+])C1(CSc2ccccc2)CS1", "atom": "O", "proton_affinity_kcal_per_mol": 202.9}
{"ion_formed": "CC(=O)C1(CSc2ccccc2)C[SH+]1", "atom": "S", "proton_affinity_kcal_per_mol": 194.9}

**CC(C)(C)CC(=S)OCC1CC1**

{"ion_formed": "CC(C)(C)CC(=[SH+])OCC1CC1", "atom": "S", "proton_affinity_kcal_per_mol": 211.5}
{"ion_formed": "CC(C)(C)CC(=S)[OH+]CC1CC1", "atom": "O", "proton_affinity_kcal_per_mol": 188.0}

**OC1CCC1c1ccncc1**

{"ion_formed": "OC1CCC1c1cc[nH+]cc1", "atom": "N", "proton_affinity_kcal_per_mol": 229.7}
{"ion_formed": "[OH2+]C1CCC1c1ccncc1", "atom": "O", "proton_affinity_kcal_per_mol": 189.2}

**COc1cc(Br)on1**

{"ion_formed": "COc1cc(Br)o[nH+]1", "atom": "N", "proton_affinity_kcal_per_mol": 205.9}
{"ion_formed": "C[OH+]c1cc(Br)on1", "atom": "O", "proton_affinity_kcal_per_mol": 170.1}

**FC1CC2CCCNC12**

{"ion_formed": "FC1CC2CCC[NH2+]C12", "atom": "N", "proton_affinity_kcal_per_mol": 227.5}

**CC(C)COC(=O)CN(C)C**

{"ion_formed": "CC(C)COC(=O)C[NH+](C)C", "atom": "N", "proton_affinity_kcal_per_mol": 231.4}

**Fc1nc(C2CC2)c[nH]1**

{"ion_formed": "Fc1[nH]cc(C2CC2)[nH+]1", "atom": "N", "proton_affinity_kcal_per_mol": 221.4}

**O=C(O)C(O)C(=O)O**

{"ion_formed": "O=C(O)C(O)C(O)=[OH+]", "atom": "O", "proton_affinity_kcal_per_mol": 190.1}
{"ion_formed": "O=C(O)C([OH2+])C(=O)O", "atom": "O", "proton_affinity_kcal_per_mol": 183.8}